Isomers (calculated, isolated molecules, 298.15 K)

C8H13F3O (±0.9 kJ/mol)

isomer,relative enthalpy (kJ/mol)
C[C@@H]1CCC[C@H](OC(F)(F)F)C1,0
C[C@@H]1CCC[C@@H](OC(F)(F)F)C1,2

C11H16ClNOS3 (±1.1 kJ/mol)

isomer,relative enthalpy (kJ/mol)
O=C(N[C@@H]1SCS[C@@H]1Cl)[C@]12CCCC[C@H]1SC2,0
O=C(N[C@@H]1SCS[C@@H]1Cl)[C@@]12CCCC[C@@H]1SC2,2
O=C(N[C@@H]1SCS[C@H]1Cl)[C@@]12CCCC[C@@H]1SC2,4
O=C(N[C@@H]1SCS[C@@H]1Cl)[C@@]12CCCC[C@H]1SC2,32

C8H13NOS (±0.9 kJ/mol)

isomer,relative enthalpy (kJ/mol)
CC#CCN(C)/C=C/[S@@](C)=O,0
CC#CCN(C)/C=C\[S@@](C)=O,19

C8H13ClF3NS (±1 kJ/mol)

isomer,relative enthalpy (kJ/mol)
CN(C)[C@@]1(C(F)(F)F)C[C@H](Cl)CCS1,0
CN(C)[C@@]1(C(F)(F)F)C[C@@H](Cl)CCS1,14

C13H12ClF3O (±1.2 kJ/mol)

isomer,relative enthalpy (kJ/mol)
C=C(CCl)CO/C=C\c1ccc(C(F)(F)F)cc1,0
C=C(CCl)CO/C=C/c1ccc(C(F)(F)F)cc1,3

C10H14N2O2 (±3 kJ/mol)

isomer,relative enthalpy (kJ/mol)
N[C@@H](O)C(=O)NCCc1ccccc1,0
CC(=O)OC[C@@H](N)c1ccc(N)cc1,16
COC(=O)c1cnc(C(C)(C)C)cn1,60
CC(=O)Oc1cccc(N)c1N(C)C,73
CO/C(Cc1ccncc1)=N/CCO,147

C9H8N2O3 (±1 kJ/mol)

isomer,relative enthalpy (kJ/mol)
O=CC/N=C/c1ccc([N+](=O)[O-])cc1,0
O=CC/N=C\c1ccc([N+](=O)[O-])cc1,24

C11H14N2O (±1 kJ/mol)

isomer,relative enthalpy (kJ/mol)
C=C[C@@H](N/C=C\O)c1ccc(N)cc1,0
C=C[C@@H](N/C=C/O)c1ccc(N)cc1,16